## Calculated bond dissociation enthalpies (gas phase, 298.15 K, machine-learned potential, ±2 kJ/mol)

### C=CCC(=O)OCO

bond  radicals formed         bond dissociation enthalpy (kJ/mol)
C-C   [CH]=C + [CH2]C(=O)OCO  402.5
C-C   [CH2]C=C + O=[C]OCO     332.2
C-O   C=CC[C]=O + [O]CO       414.1
C-O   C=CCC([O])=O + [CH2]O   390.2
C-O   [CH2]OC(=O)CC=C + [OH]  421.5
C-H   [CH]=CCC(=O)OCO + [H]   466.2
C-H   C=[C]CC(=O)OCO + [H]    459.2
C-H   C=C[CH]C(=O)OCO + [H]   340.3
C-H   C=CCC(=O)O[CH]O + [H]   410.7
O-H   C=CCC(=O)OC[O] + [H]    449.5

### C=CCC(=O)OCOC(C)=O

bond  radicals formed               bond dissociation enthalpy (kJ/mol)
C-C   [CH]=C + [CH2]C(=O)OCOC(C)=O  402.7
C-C   [CH2]C=C + CC(=O)OCO[C]=O     329.2
C-O   C=CC[C]=O + CC(=O)OC[O]       403.1
C-O   C=CCC([O])=O + [CH2]OC(C)=O   377.5
C-O   [CH2]OC(=O)CC=C + CC([O])=O   375.3
C-O   C=CCC(=O)OC[O] + C[C]=O       403.5
C-C   C=CCC(=O)OCO[C]=O + [CH3]     398.8
C-H   [CH]=CCC(=O)OCOC(C)=O + [H]   467.2
C-H   C=[C]CC(=O)OCOC(C)=O + [H]    459.3
C-H   C=C[CH]C(=O)OCOC(C)=O + [H]   344.0
C-H   C=CCC(=O)O[CH]OC(C)=O + [H]   421.7
C-H   [CH2]C(=O)OCOC(=O)CC=C + [H]  412.4

### C=CCC(=O)OCS(C)(=O)=O

bond  radicals formed                  bond dissociation enthalpy (kJ/mol)
C-C   [CH]=C + [CH2]C(=O)OCS(C)(=O)=O  404.5
C-C   [CH2]C=C + CS(=O)(=O)CO[C]=O     336.1
C-O   C=CC[C]=O + CS(=O)(=O)C[O]       418.2
C-O   C=CCC([O])=O + [CH2]S(C)(=O)=O   368.7
C-S   [CH2]OC(=O)CC=C + C[S](=O)=O     282.1
C-S   C=CCC(=O)OC[S](=O)=O + [CH3]     300.8
C-H   [CH]=CCC(=O)OCS(C)(=O)=O + [H]   467.2
C-H   C=[C]CC(=O)OCS(C)(=O)=O + [H]    459.4
C-H   C=C[CH]C(=O)OCS(C)(=O)=O + [H]   342.4
C-H   C=CCC(=O)O[CH]S(C)(=O)=O + [H]   416.2
C-H   [CH2]S(=O)(=O)COC(=O)CC=C + [H]  437.9

### C=CCCOC(=O)CC(C)=O

bond  radicals formed                bond dissociation enthalpy (kJ/mol)
C-C   [CH]=C + [CH2]COC(=O)CC(C)=O   424.1
C-C   [CH2]C=C + [CH2]OC(=O)CC(C)=O  315.8
C-O   [CH2]CC=C + CC(=O)CC([O])=O    380.3
C-O   C=CCC[O] + CC(=O)C[C]=O        418.4
C-C   C=CCCO[C]=O + [CH2]C(C)=O      360.6
C-C   [CH2]C(=O)OCCC=C + C[C]=O      327.4
C-C   C=CCCOC(=O)C[C]=O + [CH3]      357.9
C-H   [CH]=CCCOC(=O)CC(C)=O + [H]    466.3
C-H   C=[C]CCOC(=O)CC(C)=O + [H]     451.0
C-H   C=C[CH]COC(=O)CC(C)=O + [H]    363.3
C-H   C=CC[CH]OC(=O)CC(C)=O + [H]    412.6
C-H   C=CCCOC(=O)[CH]C(C)=O + [H]    386.2
C-H   [CH2]C(=O)CC(=O)OCCC=C + [H]   402.7

### C=CCCOC(=O)CC1CO1

bond  radicals formed               bond dissociation enthalpy (kJ/mol)
C-C   [CH]=C + [CH2]COC(=O)CC1CO1   425.0
C-C   [CH2]C=C + [CH2]OC(=O)CC1CO1  315.4
C-O   [CH2]CC=C + [O]C(=O)CC1CO1    380.6
C-O   C=CCC[O] + O=[C]CC1CO1        421.6
C-C   C=CCCO[C]=O + [CH2]C1CO1      380.3
C-C   [CH2]C(=O)OCCC=C + [CH]1CO1   385.7
C-H   [CH]=CCCOC(=O)CC1CO1 + [H]    467.8
C-H   C=[C]CCOC(=O)CC1CO1 + [H]     454.3
C-H   C=C[CH]COC(=O)CC1CO1 + [H]    363.9
C-H   C=CC[CH]OC(=O)CC1CO1 + [H]    413.0
C-H   C=CCCOC(=O)[CH]C1CO1 + [H]    389.1
C-H   C=CCCOC(=O)C[C]1CO1 + [H]     433.8
C-H   C=CCCOC(=O)CC1[CH]O1 + [H]    435.5

### C=CCCOC(=O)Cc1ccccc1

bond  radicals formed                  bond dissociation enthalpy (kJ/mol)
C-C   [CH]=C + [CH2]COC(=O)Cc1ccccc1   429.3
C-C   [CH2]C=C + [CH2]OC(=O)Cc1ccccc1  319.9
C-O   [CH2]CC=C + [O]C(=O)Cc1ccccc1    381.1
C-O   C=CCC[O] + O=[C]Cc1ccccc1        424.1
C-C   C=CCCO[C]=O + [CH2]c1ccccc1      343.2
C-C   [CH2]C(=O)OCCC=C + [c]1ccccc1    417.5
C-H   [CH]=CCCOC(=O)Cc1ccccc1 + [H]    467.8
C-H   C=[C]CCOC(=O)Cc1ccccc1 + [H]     452.0
C-H   C=C[CH]COC(=O)Cc1ccccc1 + [H]    363.8
C-H   C=CC[CH]OC(=O)Cc1ccccc1 + [H]    416.0
C-H   C=CCCOC(=O)[CH]c1ccccc1 + [H]    358.5
C-H   C=CCCOC(=O)Cc1[c]cccc1 + [H]     474.0
C-H   C=CCCOC(=O)Cc1c[c]ccc1 + [H]     471.2
C-H   C=CCCOC(=O)Cc1cc[c]cc1 + [H]     472.4

### C=CCOC(=O)CC(C)(C)C

bond  radicals formed                bond dissociation enthalpy (kJ/mol)
C-C   [CH]=C + [CH2]OC(=O)CC(C)(C)C  416.0
C-O   [CH2]C=C + CC(C)(C)CC([O])=O   306.7
C-O   C=CC[O] + CC(C)(C)C[C]=O       416.6
C-C   C=CCO[C]=O + [CH2]C(C)(C)C     392.4
C-C   [CH2]C(=O)OCC=C + C[C](C)C     348.0
C-C   C=CCOC(=O)C[C](C)C + [CH3]     363.7
C-H   [CH]=CCOC(=O)CC(C)(C)C + [H]   467.4
C-H   C=[C]COC(=O)CC(C)(C)C + [H]    458.9
C-H   C=C[CH]OC(=O)CC(C)(C)C + [H]   348.0
C-H   C=CCOC(=O)[CH]C(C)(C)C + [H]   397.4
C-H   [CH2]C(C)(C)CC(=O)OCC=C + [H]  429.7

### C=CCOC(=O)CC(C)=O

bond  radicals formed              bond dissociation enthalpy (kJ/mol)
C-C   [CH]=C + [CH2]OC(=O)CC(C)=O  417.8
C-O   [CH2]C=C + CC(=O)CC([O])=O   313.6
C-O   C=CC[O] + CC(=O)C[C]=O       418.1
C-C   C=CCO[C]=O + [CH2]C(C)=O     359.7
C-C   [CH2]C(=O)OCC=C + C[C]=O     326.8
C-C   C=CCOC(=O)C[C]=O + [CH3]     357.7
C-H   [CH]=CCOC(=O)CC(C)=O + [H]   466.1
C-H   C=[C]COC(=O)CC(C)=O + [H]    458.4
C-H   C=C[CH]OC(=O)CC(C)=O + [H]   350.2
C-H   C=CCOC(=O)[CH]C(C)=O + [H]   386.0
C-H   [CH2]C(=O)CC(=O)OCC=C + [H]  402.6